Computed tautomeric equilibria (gas phase, 298.15 K, ±0.02 eV)

tautomer A: tautomer B, ΔH (A to B) (eV), ΔG (A to B) (eV)
Cc1nc(O)cc(N(C)C)n1: C=C1N=C(O)CC(N(C)C)=N1, 1.045, 1.097
Cc1nc(O)cc(N(C)C)n1: C=C1N=C(N(C)C)C=C(O)N1, 1.306, 1.317
Cc1nc(O)cc(N(C)C)n1: Cc1nc(=O)cc(N(C)C)[nH]1, 0.594, 0.619
Cc1nc(O)cc(N(C)C)n1: CC1=NC(=O)CC(N(C)C)=N1, 0.656, 0.634